Computed geometry (gas phase, Å, at the energy minimum):

24
C9H11BO3
C -0.76 1.81 1.97
H 0.59 -4.39 -1.00
O -1.29 0.99 -0.18
H -2.34 -0.76 -0.51
C 0.71 -3.32 -0.96
O 0.17 4.10 2.39
C 2.14 -1.39 -0.84
C -1.47 -0.22 -0.91
C -0.26 -1.11 -0.88
C -1.19 0.83 1.18
H 0.45 4.91 1.97
H 1.14 0.52 -0.76
H -0.60 2.83 -0.39
H 2.86 -3.41 -0.91
B -0.27 3.20 1.47
C -0.40 -2.49 -0.94
H -1.40 -2.92 -0.97
O -0.25 3.54 0.15
H 3.13 -0.95 -0.79
C 1.02 -0.56 -0.83
C 1.99 -2.77 -0.91
H -1.51 -0.15 1.53
H -0.76 1.58 3.03
H -1.70 0.10 -1.92

Structure: OB(O)/C=C\OCc1ccccc1

17
C4H6BF3O3
O 3.38 0.71 1.34
H 0.66 1.20 0.71
F -3.44 -0.66 -1.35
B 2.32 -0.15 1.31
O 0.10 -0.79 0.55
F -2.53 0.42 -2.98
H -0.72 1.20 -1.16
C 1.08 0.24 0.41
H -1.72 -1.46 0.04
H 4.08 0.40 1.91
H 1.53 -1.79 1.91
C -1.36 0.37 -0.95
C -1.05 -0.64 -0.14
H 1.37 0.33 -0.65
C -2.68 0.40 -1.64
F -3.38 1.50 -1.32
O 2.34 -1.29 2.03

Structure: OB(O)CO/C=C/C(F)(F)F

17
C4H7BF2O3
C -0.50 0.64 0.93
O 0.63 -0.07 0.73
F -2.82 2.70 -0.38
F -3.82 0.94 0.42
H -0.03 -1.41 -0.71
O 2.54 -2.10 -1.68
H -1.53 0.40 -0.92
C -2.66 1.65 0.48
H 3.41 -2.49 -1.61
H 2.65 -0.83 1.21
B 2.19 -1.41 -0.56
H 0.72 0.06 -1.33
H -2.57 2.06 1.48
H -0.51 1.08 1.92
C 0.78 -0.70 -0.54
O 3.03 -1.34 0.50
C -1.51 0.82 0.07

Structure: OB(O)CO/C=C/C(F)F

17
C4H7BF2O3
C 2.19 -0.57 -0.56
O -0.00 -0.08 0.16
F 2.66 -0.13 -2.80
C 2.16 0.43 -1.66
H 1.18 -1.54 1.02
O -2.09 1.68 0.44
B -2.28 0.42 0.89
F 2.97 1.48 -1.36
H -1.45 -1.56 0.31
C -1.13 -0.66 0.83
H 1.17 0.81 -1.87
H 3.09 -1.14 -0.42
H -0.84 -0.96 1.85
H -4.11 0.77 1.42
H -1.19 1.79 0.10
C 1.15 -0.79 0.24
O -3.48 0.05 1.41

Structure: OB(O)CO/C=C\C(F)F